# Reaction enthalpies from bond strengths, computed (isolated molecules, 298.15 K, bond dissociation enthalpies in kJ/mol, machine-learned potential, ±2 kJ/mol)

O=C(CS)NCS + hydrogen peroxide (OO) → OCS + O=C(O)NCS
Broken: C-C in O=C(CS)NCS 347.4, O-O in hydrogen peroxide (OO) 209.5
Formed: C-O in OCS 372.7, C-O in O=C(O)NCS 461.1
ΔH = 556.9 - 833.8 = -276.9 kJ/mol

O=[N+]([O-])CC=NCCl + hydrogen peroxide (OO) → O=[N+]([O-])CC=NO + OCCl
Broken: N-C in O=[N+]([O-])CC=NCCl 308.9, O-O in hydrogen peroxide (OO) 209.5
Formed: N-O in O=[N+]([O-])CC=NO 266.1, C-O in OCCl 395.7
ΔH = 518.4 - 661.8 = -143.4 kJ/mol